## Electron affinities of radicals, computed (gas phase, 298.15 K, from a machine-learned potential, ±0.5 kcal/mol)

| radical | anion | electron affinity (kcal/mol) |
| --- | --- | --- |
| C=CCOC(=O)[N]CC(=O)O | C=CCOC(=O)[N-]CC(=O)O | 82.9 |
| C=CCOC(=O)N[CH]C(=O)O | C=CCOC(=O)N[CH-]C(=O)O | 39.5 |
| C=CCOC(=O)NCC([O])=O | C=CCOC(=O)NCC(=O)[O-] | 92.9 |